**Conformers of CS(=O)(=O)[C@@H]1CC[C@@H](S(C)(=O)=O)C1, computed (gas phase, atoms numbered as in the SMILES, hydrogens last, ±0.4 kJ/mol)**

{"conformer": "1", "shape": "C1-S2-C5-C6 -172°; C7-C8-S9-C10 -68°", "delta_e_kj_per_mol": 0.00}
{"conformer": "2", "shape": "C1-S2-C5-C6 -68°; C7-C8-S9-C10 -179°", "delta_e_kj_per_mol": 1.74}
{"conformer": "3", "shape": "C1-S2-C5-C6 -70°; C7-C8-S9-C10 -66°", "delta_e_kj_per_mol": 2.56}
{"conformer": "4", "shape": "C1-S2-C5-C6 -174°; C7-C8-S9-C10 -171°", "delta_e_kj_per_mol": 3.44}
{"conformer": "5", "shape": "C1-S2-C5-C6 -172°; C7-C8-S9-C10 55°", "delta_e_kj_per_mol": 10.13}